Computed bond strengths (isolated molecules, 298.15 K, machine-learned potential, ±0.6 kcal/mol)

**C#Cc1cccc(C(=O)CC=C)c1**

bond: radicals formed | bond dissociation enthalpy (kcal/mol)
- C-C: [C]#C + C=CCC(=O)c1c[c]ccc1 | 139.5
- C-H: [C]#Cc1cccc(C(=O)CC=C)c1 + hydrogen atom, [H] | 131.5
- C-H: C#Cc1[c]ccc(C(=O)CC=C)c1 + hydrogen atom, [H] | 114.1
- C-H: C#Cc1c[c]cc(C(=O)CC=C)c1 + hydrogen atom, [H] | 113.0
- C-H: C#Cc1[c]c(C(=O)CC=C)ccc1 + hydrogen atom, [H] | 112.9
- C-H: C#Cc1cc[c]c(C(=O)CC=C)c1 + hydrogen atom, [H] | 112.3
- C-H: [CH]=CCC(=O)c1cccc(C#C)c1 + hydrogen atom, [H] | 111.1
- C-H: C#Cc1cccc(C(=O)C[C]=C)c1 + hydrogen atom, [H] | 108.0
- C-C: C#Cc1c[c]ccc1 + C=CC[C]=O | 97.7
- C-C: C#Cc1cccc(C([CH2])=O)c1 + vinyl radical, [CH]=C | 94.4
- C-H: C#Cc1cccc(C(=O)[CH]C=C)c1 + hydrogen atom, [H] | 80.6
- C-C: C#Cc1cccc([C]=O)c1 + allyl radical, [CH2]C=C | 69.4

**C#Cc1cccc(C(=O)CCC)c1**

- C-C: [C]#C + CCCC(=O)c1c[c]ccc1 | 139.5
- C-H: [C]#Cc1cccc(C(=O)CCC)c1 + hydrogen atom, [H] | 131.1
- C-H: C#Cc1[c]ccc(C(=O)CCC)c1 + hydrogen atom, [H] | 114.1
- C-H: C#Cc1[c]c(C(=O)CCC)ccc1 + hydrogen atom, [H] | 113.0
- C-H: C#Cc1c[c]cc(C(=O)CCC)c1 + hydrogen atom, [H] | 112.9
- C-H: C#Cc1cc[c]c(C(=O)CCC)c1 + hydrogen atom, [H] | 112.3
- C-H: C#Cc1cccc(C(=O)CC[CH2])c1 + hydrogen atom, [H] | 101.5
- C-H: C#Cc1cccc(C(=O)C[CH]C)c1 + hydrogen atom, [H] | 98.8
- C-C: C#Cc1c[c]ccc1 + CCC[C]=O | 97.9
- C-H: C#Cc1cccc(C(=O)[CH]CC)c1 + hydrogen atom, [H] | 91.9
- C-C: C#Cc1cccc(C(=O)C[CH2])c1 + methyl radical, [CH3] | 89.6
- C-C: C#Cc1cccc([C]=O)c1 + [CH2]CC | 84.8
- C-C: C#Cc1cccc(C([CH2])=O)c1 + ethyl radical, [CH2]C | 83.7

**C#Cc1cccc(C(=O)CCO)c1**

- C-C: [C]#C + O=C(CCO)c1c[c]ccc1 | 139.5
- C-H: [C]#Cc1cccc(C(=O)CCO)c1 + hydrogen atom, [H] | 131.5
- C-H: C#Cc1[c]ccc(C(=O)CCO)c1 + hydrogen atom, [H] | 114.2
- C-H: C#Cc1[c]c(C(=O)CCO)ccc1 + hydrogen atom, [H] | 113.2
- C-H: C#Cc1c[c]cc(C(=O)CCO)c1 + hydrogen atom, [H] | 113.0
- C-H: C#Cc1cc[c]c(C(=O)CCO)c1 + hydrogen atom, [H] | 112.5
- O-H: C#Cc1cccc(C(=O)CC[O])c1 + hydrogen atom, [H] | 107.5
- C-C: C#Cc1c[c]ccc1 + O=[C]CCO | 99.1
- C-O: C#Cc1cccc(C(=O)C[CH2])c1 + hydroxyl radical, [OH] | 96.3
- C-H: C#Cc1cccc(C(=O)C[CH]O)c1 + hydrogen atom, [H] | 95.2
- C-H: C#Cc1cccc(C(=O)[CH]CO)c1 + hydrogen atom, [H] | 94.0
- C-C: C#Cc1cccc([C]=O)c1 + [CH2]CO | 87.1
- C-C: C#Cc1cccc(C([CH2])=O)c1 + [CH2]O | 83.5